Isomers (calculated, isolated molecules, 298.15 K)

**C10H16N4O3S (±3 kJ/mol)**

isomer: ΔH relative to the lowest isomer listed (kJ/mol)
- C=C(C(C)C)[C@@H](/C=N/O)c1nc(S(C)(=O)=O)n[nH]1: 237
- CS[C@@H]1CCC[C@@H]([N+](=O)[O-])[C@@H]1[C@H](O)n1cncn1: 218
- O=S(=O)(Nc1nnon1)[C@@H]1CCC[C@@H]2CCC[C@H]21: 208
- O=S(=O)(N[C@@H]1CC[C@@H]2OCC[C@@H]2C1)c1nc[nH]n1: 55
- CNc1nc(CO)cc(NS(=O)(=O)C2CCC2)n1: 13
- N#C[C@@H]1C[C@@]2(S(N)(=O)=O)CC[C@H]2C[C@@H](C(N)=O)N1: 0

**C4H6N2O (±0.7 kJ/mol)**

- N/C=C\C=N/C=O: 39
- N/C=C/C=N\C=O: 32
- N/C=C/C=N/C=O: 23
- N/C=C\C=N\C=O: 0

**C15H21N3O2S (±1.3 kJ/mol)**

- OCC[C@@H]1C[C@@H](/C=N\O)S[C@@H]2c3cnccc3CC[C@H]2N1: 17
- OCC[C@@H]1C[C@@H](/C=N\O)S[C@H]2c3cnccc3CC[C@@H]2N1: 12
- OCC[C@@H]1C[C@@H](/C=N/O)S[C@H]2c3cnccc3CC[C@@H]2N1: 3
- OCC[C@@H]1C[C@H](/C=N/O)S[C@@H]2c3cnccc3CC[C@H]2N1: 0